Reaction thermochemistry (calculated, isolated molecules, 298.15 K, ±0.8 kcal/mol)

reaction: heat of reaction (kcal/mol)
- COC(C)(O)B(O)O + methane, C = ethane, CC + COC(O)B(O)O: 8.1
- CN(C)N1CCOC(S)C1 + chlorine, ClCl = CN(C)N1CCOC(S)C1Cl + hydrogen chloride, Cl: -30.8
- CCc1cccc(S(=O)(=O)NCC(N)=O)c1 + methane, C = acetamide, CC(N)=O + CCc1cccc(S(=O)(=O)NC)c1: 4.4
- CS(=O)(=O)c1cc(C#N)nc(CO)n1 + chlorine, ClCl = N#Cc1cc(S(=O)(=O)CCl)nc(CO)n1 + hydrogen chloride, Cl: -22.5